Reaction energies, computed (isolated molecules, 298.15 K, ±0.03 eV)

{"reaction": "C#CC1CC(C(=O)O)C(=O)O1 + methylamine, CN = C#CC1CC(C(=O)NC)C(=O)O1 + water, O", "type": "condensation of the acid with methylamine", "heat_of_reaction_ev": -0.453, "gibbs_energy_of_reaction_ev": -0.435}
{"reaction": "C#CC1CC(C(=O)O)C(=O)O1 + hydrogen, [H][H] = C=CC1CC(C(=O)O)C(=O)O1", "type": "hydrogenation of the C#C bond to C=C", "heat_of_reaction_ev": -1.919, "gibbs_energy_of_reaction_ev": -1.523}
{"reaction": "C#CC1CC(C(=O)O)C(=O)O1 + methanol, CO = C#CC1CC(C(=O)OC)C(=O)O1 + water, O", "type": "esterification with methanol", "heat_of_reaction_ev": -0.200, "gibbs_energy_of_reaction_ev": -0.168}
{"reaction": "C#CC1CC(C(=O)O)C(=O)O1 + chlorine, ClCl = C#CC1(Cl)CC(C(=O)O)C(=O)O1 + hydrogen chloride, Cl", "type": "chlorination of a saturated carbon", "heat_of_reaction_ev": -1.186, "gibbs_energy_of_reaction_ev": -1.154}
{"reaction": "C#CC1CC(C(=O)O)C(=O)O1 + chlorine, ClCl = C#CC1OC(=O)C(C(=O)O)C1Cl + hydrogen chloride, Cl", "type": "chlorination of a saturated carbon", "heat_of_reaction_ev": -1.120, "gibbs_energy_of_reaction_ev": -1.083}
{"reaction": "C#CC1CC(C(=O)O)C(=O)O1 + methane, C = acetylene, C#C + CC1CC(C(=O)O)C(=O)O1", "type": "exchange of groups with methane", "heat_of_reaction_ev": 0.042, "gibbs_energy_of_reaction_ev": 0.047}
{"reaction": "C#CC1CC(C(=O)O)C(=O)O1 = C#CC1CCC(=O)O1 + carbon dioxide, O=C=O", "type": "loss of carbon dioxide", "heat_of_reaction_ev": -0.334, "gibbs_energy_of_reaction_ev": -0.815}
{"reaction": "C#CC1CC(C(=O)O)C(=O)O1 + methane, C = C#CC1CC(C)C(=O)O1 + formic acid, O=CO", "type": "exchange of groups with methane", "heat_of_reaction_ev": 0.285, "gibbs_energy_of_reaction_ev": 0.181}
{"reaction": "C#CC1CC(C(=O)OC)C(=O)O1 + methane, C = acetylene, C#C + COC(=O)C1CC(C)OC1=O", "type": "exchange of groups with methane", "heat_of_reaction_ev": 0.062, "gibbs_energy_of_reaction_ev": 0.065}
{"reaction": "C#CC1CC(C(=O)OC)C(=O)O1 + water, O = C#CC1CC(C(=O)O)C(=O)O1 + methanol, CO", "type": "hydrolysis of the C(=O)-O bond", "heat_of_reaction_ev": 0.200, "gibbs_energy_of_reaction_ev": 0.168}
{"reaction": "C#CC1CC(C(=O)OC)C(=O)O1 + chlorine, ClCl = C#CC1CC(C(=O)OCCl)C(=O)O1 + hydrogen chloride, Cl", "type": "chlorination of a saturated carbon", "heat_of_reaction_ev": -1.204, "gibbs_energy_of_reaction_ev": -1.166}
{"reaction": "C#CC1CC(C(=O)OC)C(=O)O1 + methane, C = C#CC1CC(C)C(=O)O1 + methyl formate, COC=O", "type": "exchange of groups with methane", "heat_of_reaction_ev": 0.266, "gibbs_energy_of_reaction_ev": 0.178}
{"reaction": "C#CC1CC(C(=O)OC)C(=O)O1 + chlorine, ClCl = C#CC1OC(=O)C(C(=O)OC)C1Cl + hydrogen chloride, Cl", "type": "chlorination of a saturated carbon", "heat_of_reaction_ev": -1.158, "gibbs_energy_of_reaction_ev": -1.131}
{"reaction": "C#CC1CC(C(=O)OC)C(=O)O1 + hydrogen, [H][H] = C=CC1CC(C(=O)OC)C(=O)O1", "type": "hydrogenation of the C#C bond to C=C", "heat_of_reaction_ev": -1.906, "gibbs_energy_of_reaction_ev": -1.511}
{"reaction": "C#CC1CC(C(=O)OC)OC1=O + chlorine, ClCl = C#CC1C(=O)OC(C(=O)OC)C1Cl + hydrogen chloride, Cl", "type": "chlorination of a saturated carbon", "heat_of_reaction_ev": -1.162, "gibbs_energy_of_reaction_ev": -1.129}
{"reaction": "C#CC1CC(C(=O)OC)OC1=O + hydrogen, [H][H] = C=CC1CC(C(=O)OC)OC1=O", "type": "hydrogenation of the C#C bond to C=C", "heat_of_reaction_ev": -1.864, "gibbs_energy_of_reaction_ev": -1.473}
{"reaction": "C#CC1CC(C(=O)OC)OC1=O + methane, C = acetylene, C#C + COC(=O)C1CC(C)C(=O)O1", "type": "exchange of groups with methane", "heat_of_reaction_ev": 0.124, "gibbs_energy_of_reaction_ev": 0.126}
{"reaction": "C#CC1CC(C(=O)OC)OC1=O + chlorine, ClCl = C#CC1CC(Cl)(C(=O)OC)OC1=O + hydrogen chloride, Cl", "type": "chlorination of a saturated carbon", "heat_of_reaction_ev": -1.211, "gibbs_energy_of_reaction_ev": -1.184}
{"reaction": "C#CC1CC(C(=O)OC)OC1=O + water, O = C#CC1CC(C(=O)O)OC1=O + methanol, CO", "type": "hydrolysis of the C(=O)-O bond", "heat_of_reaction_ev": 0.244, "gibbs_energy_of_reaction_ev": 0.190}
{"reaction": "C#CC1CC(C(=O)OC)OC1=O + methane, C = C#CC1CC(C)OC1=O + methyl formate, COC=O", "type": "exchange of groups with methane", "heat_of_reaction_ev": 0.171, "gibbs_energy_of_reaction_ev": 0.081}
{"reaction": "C#CC1CC(C(C)(C)C)OC1=O + chlorine, ClCl = C#CC1CC(C(C)(C)CCl)OC1=O + hydrogen chloride, Cl", "type": "chlorination of a saturated carbon", "heat_of_reaction_ev": -1.233, "gibbs_energy_of_reaction_ev": -1.197}
{"reaction": "C#CC1CC(C(C)(C)C)OC1=O + chlorine, ClCl = C#CC1CC(Cl)(C(C)(C)C)OC1=O + hydrogen chloride, Cl", "type": "chlorination of a saturated carbon", "heat_of_reaction_ev": -1.373, "gibbs_energy_of_reaction_ev": -1.330}
{"reaction": "C#CC1CC(C(C)(C)C)OC1=O + methane, C = C#CC1CC(C)OC1=O + isobutane, CC(C)C", "type": "exchange of groups with methane", "heat_of_reaction_ev": 0.205, "gibbs_energy_of_reaction_ev": 0.118}
{"reaction": "C#CC1CC(C(C)(C)C)OC1=O + hydrogen, [H][H] = C=CC1CC(C(C)(C)C)OC1=O", "type": "hydrogenation of the C#C bond to C=C", "heat_of_reaction_ev": -1.858, "gibbs_energy_of_reaction_ev": -1.467}
{"reaction": "C#CC1CC(C(C)=O)C(=O)O1 + chlorine, ClCl = C#CC1CC(Cl)(C(C)=O)C(=O)O1 + hydrogen chloride, Cl", "type": "chlorination of a saturated carbon", "heat_of_reaction_ev": -1.086, "gibbs_energy_of_reaction_ev": -1.049}
{"reaction": "C#CC1CC(C(C)=O)C(=O)O1 + methanol, CO = C#CC1CC(C(C)(O)OC)C(=O)O1", "type": "addition of methanol to the carbonyl group", "heat_of_reaction_ev": -0.503, "gibbs_energy_of_reaction_ev": 0.099}
{"reaction": "C#CC1CC(C(C)=O)C(=O)O1 + methane, C = C#CC1CC(C)C(=O)O1 + acetaldehyde, CC=O", "type": "exchange of groups with methane", "heat_of_reaction_ev": 0.367, "gibbs_energy_of_reaction_ev": 0.274}
{"reaction": "C#CC1CC(C(C)=O)C(=O)O1 + hydrogen cyanide, C#N = C#CC1CC(C(C)(O)C#N)C(=O)O1", "type": "addition of hydrogen cyanide to the carbonyl group", "heat_of_reaction_ev": -0.542, "gibbs_energy_of_reaction_ev": -0.018}
{"reaction": "C#CC1CC(C(C)=O)C(=O)O1 + hydroxylamine, NO = C#CC1CC(C(C)=NO)C(=O)O1 + water, O", "type": "oxime formation", "heat_of_reaction_ev": -0.439, "gibbs_energy_of_reaction_ev": -0.383}
{"reaction": "C#CC1CC(C(C)=O)C(=O)O1 + methylamine, CN = C#CC1CC(C(C)=NC)C(=O)O1 + water, O", "type": "imine formation with methylamine", "heat_of_reaction_ev": -0.041, "gibbs_energy_of_reaction_ev": 0.002}
{"reaction": "C#CC1CC(C(C)=O)C(=O)O1 + chlorine, ClCl = C#CC1OC(=O)C(C(C)=O)C1Cl + hydrogen chloride, Cl", "type": "chlorination of a saturated carbon", "heat_of_reaction_ev": -1.152, "gibbs_energy_of_reaction_ev": -1.130}
{"reaction": "C#CC1CC(C(C)=O)C(=O)O1 + hydrogen, [H][H] = C=CC1CC(C(C)=O)C(=O)O1", "type": "hydrogenation of the C#C bond to C=C", "heat_of_reaction_ev": -1.913, "gibbs_energy_of_reaction_ev": -1.531}
{"reaction": "C#CC1CC(C(C)=O)OC1=O + chlorine, ClCl = C#CC1C(=O)OC(C(C)=O)C1Cl + hydrogen chloride, Cl", "type": "chlorination of a saturated carbon", "heat_of_reaction_ev": -1.190, "gibbs_energy_of_reaction_ev": -1.165}
{"reaction": "C#CC1CC(C(C)=O)OC1=O + hydrogen, [H][H] = C=CC1CC(C(C)=O)OC1=O", "type": "hydrogenation of the C#C bond to C=C", "heat_of_reaction_ev": -1.857, "gibbs_energy_of_reaction_ev": -1.458}
{"reaction": "C#CC1CC(C(C)=O)OC1=O + hydrogen cyanide, C#N = C#CC1CC(C(C)(O)C#N)OC1=O", "type": "addition of hydrogen cyanide to the carbonyl group", "heat_of_reaction_ev": -0.517, "gibbs_energy_of_reaction_ev": -0.022}
{"reaction": "C#CC1CC(C(C)=O)OC1=O + methane, C = C#CC1CC(C=O)OC1=O + ethane, CC", "type": "exchange of groups with methane", "heat_of_reaction_ev": 0.492, "gibbs_energy_of_reaction_ev": 0.447}
{"reaction": "C#CC1CC(C(C)=O)OC1=O + methanol, CO = C#CC1CC(C(C)(O)OC)OC1=O", "type": "addition of methanol to the carbonyl group", "heat_of_reaction_ev": -0.476, "gibbs_energy_of_reaction_ev": 0.109}
{"reaction": "C#CC1CC(C(C)=O)OC1=O + hydrogen, [H][H] = C#CC1CC(C(C)O)OC1=O", "type": "hydrogenation of the C=O bond", "heat_of_reaction_ev": -0.775, "gibbs_energy_of_reaction_ev": -0.384}
{"reaction": "C#CC1CC(C(C)=O)OC1=O + water, O = C#CC1CC(C(C)(O)O)OC1=O", "type": "hydration of the carbonyl group", "heat_of_reaction_ev": -0.400, "gibbs_energy_of_reaction_ev": 0.122}
{"reaction": "C#CC1CC(C(C)=O)OC1=O + methylamine, CN = C#CC1CC(C(C)=NC)OC1=O + water, O", "type": "imine formation with methylamine", "heat_of_reaction_ev": -0.095, "gibbs_energy_of_reaction_ev": -0.063}
{"reaction": "C#CC1CC(C(C)C)C(=O)O1 + hydrogen, [H][H] = C=CC1CC(C(C)C)C(=O)O1", "type": "hydrogenation of the C#C bond to C=C", "heat_of_reaction_ev": -1.897, "gibbs_energy_of_reaction_ev": -1.502}
{"reaction": "C#CC1CC(C(C)C)C(=O)O1 + chlorine, ClCl = C#CC1CC(C(C)CCl)C(=O)O1 + hydrogen chloride, Cl", "type": "chlorination of a saturated carbon", "heat_of_reaction_ev": -1.239, "gibbs_energy_of_reaction_ev": -1.207}
{"reaction": "C#CC1CC(C(C)C)C(=O)O1 + methane, C = C#CC1CC(C)C(=O)O1 + propane, CCC", "type": "exchange of groups with methane", "heat_of_reaction_ev": 0.179, "gibbs_energy_of_reaction_ev": 0.095}
{"reaction": "C#CC1CC(C(C)C)C(=O)O1 + chlorine, ClCl = C#CC1CC(C(C)(C)Cl)C(=O)O1 + hydrogen chloride, Cl", "type": "chlorination of a saturated carbon", "heat_of_reaction_ev": -1.405, "gibbs_energy_of_reaction_ev": -1.352}
{"reaction": "C#CC1CC(C(C)C)OC1=O + chlorine, ClCl = C#CC1CC(C(C)(C)Cl)OC1=O + hydrogen chloride, Cl", "type": "chlorination of a saturated carbon", "heat_of_reaction_ev": -1.378, "gibbs_energy_of_reaction_ev": -1.336}
{"reaction": "C#CC1CC(C(C)C)OC1=O + hydrogen, [H][H] = C=CC1CC(C(C)C)OC1=O", "type": "hydrogenation of the C#C bond to C=C", "heat_of_reaction_ev": -1.860, "gibbs_energy_of_reaction_ev": -1.468}
{"reaction": "C#CC1CC(C(C)C)OC1=O + chlorine, ClCl = C#CC1CC(Cl)(C(C)C)OC1=O + hydrogen chloride, Cl", "type": "chlorination of a saturated carbon", "heat_of_reaction_ev": -1.384, "gibbs_energy_of_reaction_ev": -1.344}
{"reaction": "C#CC1CC(C(C)C)OC1=O + methane, C = C#CC1CC(CC)OC1=O + ethane, CC", "type": "exchange of groups with methane", "heat_of_reaction_ev": 0.191, "gibbs_energy_of_reaction_ev": 0.140}
{"reaction": "C#CC1CC(C(C)C)OC1=O + methane, C = C#CC1CC(C)OC1=O + propane, CCC", "type": "exchange of groups with methane", "heat_of_reaction_ev": 0.200, "gibbs_energy_of_reaction_ev": 0.118}
{"reaction": "C#CC1CC(C(F)(F)F)C(=O)O1 + methane, C = C#CC1CC(C)C(=O)O1 + fluoroform, FC(F)F", "type": "exchange of groups with methane", "heat_of_reaction_ev": 0.160, "gibbs_energy_of_reaction_ev": 0.083}
{"reaction": "C#CC1CC(C(F)(F)F)C(=O)O1 + hydrogen, [H][H] = C=CC1CC(C(F)(F)F)C(=O)O1", "type": "hydrogenation of the C#C bond to C=C", "heat_of_reaction_ev": -1.919, "gibbs_energy_of_reaction_ev": -1.524}
{"reaction": "C#CC1CC(C(F)(F)F)C(=O)O1 + methane, C = acetylene, C#C + CC1CC(C(F)(F)F)C(=O)O1", "type": "exchange of groups with methane", "heat_of_reaction_ev": 0.052, "gibbs_energy_of_reaction_ev": 0.053}
{"reaction": "C#CC1CC(C(F)(F)F)C(=O)O1 + chlorine, ClCl = C#CC1CC(Cl)(C(F)(F)F)C(=O)O1 + hydrogen chloride, Cl", "type": "chlorination of a saturated carbon", "heat_of_reaction_ev": -0.996, "gibbs_energy_of_reaction_ev": -0.958}
{"reaction": "C#CC1CC(C(F)(F)F)C(=O)O1 + chlorine, ClCl = C#CC1(Cl)CC(C(F)(F)F)C(=O)O1 + hydrogen chloride, Cl", "type": "chlorination of a saturated carbon", "heat_of_reaction_ev": -1.212, "gibbs_energy_of_reaction_ev": -1.179}
{"reaction": "C#CC1CC(C(F)(F)F)OC1=O + methane, C = C#CC1CC(C)OC1=O + fluoroform, FC(F)F", "type": "exchange of groups with methane", "heat_of_reaction_ev": 0.127, "gibbs_energy_of_reaction_ev": 0.047}
{"reaction": "C#CC1CC(C(F)(F)F)OC1=O + methane, C = acetylene, C#C + CC1CC(C(F)(F)F)OC1=O", "type": "exchange of groups with methane", "heat_of_reaction_ev": 0.105, "gibbs_energy_of_reaction_ev": 0.107}
{"reaction": "C#CC1CC(C(F)(F)F)OC1=O + chlorine, ClCl = C#CC1C(=O)OC(C(F)(F)F)C1Cl + hydrogen chloride, Cl", "type": "chlorination of a saturated carbon", "heat_of_reaction_ev": -1.077, "gibbs_energy_of_reaction_ev": -1.052}
{"reaction": "C#CC1CC(C(F)(F)F)OC1=O + hydrogen, [H][H] = C=CC1CC(C(F)(F)F)OC1=O", "type": "hydrogenation of the C#C bond to C=C", "heat_of_reaction_ev": -1.876, "gibbs_energy_of_reaction_ev": -1.482}
{"reaction": "C#CC1CC(C(F)(F)F)OC1=O + chlorine, ClCl = C#CC1CC(Cl)(C(F)(F)F)OC1=O + hydrogen chloride, Cl", "type": "chlorination of a saturated carbon", "heat_of_reaction_ev": -1.180, "gibbs_energy_of_reaction_ev": -1.144}
{"reaction": "C#CC1CC(C)C(=O)O1 + methane, C = acetylene, C#C + CC1CC(C)C(=O)O1", "type": "exchange of groups with methane", "heat_of_reaction_ev": 0.073, "gibbs_energy_of_reaction_ev": 0.077}
{"reaction": "C#CC1CC(C)C(=O)O1 + chlorine, ClCl = C#CC1(Cl)CC(C)C(=O)O1 + hydrogen chloride, Cl", "type": "chlorination of a saturated carbon", "heat_of_reaction_ev": -1.251, "gibbs_energy_of_reaction_ev": -1.220}
{"reaction": "C#CC1CC(C)C(=O)O1 + chlorine, ClCl = C#CC1CC(CCl)C(=O)O1 + hydrogen chloride, Cl", "type": "chlorination of a saturated carbon", "heat_of_reaction_ev": -1.192, "gibbs_energy_of_reaction_ev": -1.175}
{"reaction": "C#CC1CC(C)C(=O)O1 + hydrogen, [H][H] = C=CC1CC(C)C(=O)O1", "type": "hydrogenation of the C#C bond to C=C", "heat_of_reaction_ev": -1.896, "gibbs_energy_of_reaction_ev": -1.501}
{"reaction": "C#CC1CC(C)OC1=O + methane, C = acetylene, C#C + CC1CC(C)C(=O)O1", "type": "exchange of groups with methane", "heat_of_reaction_ev": 0.132, "gibbs_energy_of_reaction_ev": 0.136}
{"reaction": "C#CC1CC(C)OC1=O + chlorine, ClCl = C#CC1(Cl)CC(C)OC1=O + hydrogen chloride, Cl", "type": "chlorination of a saturated carbon", "heat_of_reaction_ev": -1.096, "gibbs_energy_of_reaction_ev": -1.063}
{"reaction": "C#CC1CC(C)OC1=O + chlorine, ClCl = C#CC1CC(CCl)OC1=O + hydrogen chloride, Cl", "type": "chlorination of a saturated carbon", "heat_of_reaction_ev": -1.148, "gibbs_energy_of_reaction_ev": -1.130}
{"reaction": "C#CC1CC(C)OC1=O + hydrogen, [H][H] = C=CC1CC(C)OC1=O", "type": "hydrogenation of the C#C bond to C=C", "heat_of_reaction_ev": -1.860, "gibbs_energy_of_reaction_ev": -1.467}